# Bonds broken and formed (calculated, isolated molecules, 298.15 K, bond dissociation enthalpies in kcal/mol, machine-learned potential, ±0.5 kcal/mol)

OOCC1CCC1 + CCl → COOCC1CCC1 + Cl
Broken: O-H in OOCC1CCC1 84.9, C-Cl in CCl 83.6
Formed: O-C in COOCC1CCC1 66.4, H-Cl in Cl 103.0
ΔH = 168.5 - 169.4 = -0.9 kcal/mol